**Enthalpies of isomers (calculated, gas phase, 298.15 K)**

C12H22N6 (±0.3 kcal/mol)

| isomer | ΔH relative to the lowest isomer listed (kcal/mol) |
| --- | --- |
| CN[C@H]1CC[C@@H]2CCC[C@]2(CNc2nn[nH]n2)C1 | 0.0 |
| CN[C@H]1CC[C@H]2CCC[C@@]2(CNc2nn[nH]n2)C1 | 0.1 |
| CN[C@H]1CC[C@@H]2CCC[C@@]2(CNc2nn[nH]n2)C1 | 2.1 |
| CN[C@H]1CC[C@H]2CCC[C@]2(CNc2nn[nH]n2)C1 | 3.0 |

C11H18N2O (±0.2 kcal/mol)

| isomer | ΔH relative to the lowest isomer listed (kcal/mol) |
| --- | --- |
| C1CC[C@H]2[C@@H](CC1)[C@H]2/N=N/C1COC1 | 0.0 |
| C1CC[C@H]2C(/N=N/C3COC3)[C@@H]2CC1 | 10.6 |

C5H6F3NO2Si (±0.2 kcal/mol)

| isomer | ΔH relative to the lowest isomer listed (kcal/mol) |
| --- | --- |
| O=C1NC(=O)[C@H](C(F)(F)F)[C@H]1[SiH3] | 0.0 |
| O=C1NC(=O)[C@@H](C(F)(F)F)[C@H]1[SiH3] | 2.1 |

C11H13NO4 (±0.7 kcal/mol)

| isomer | ΔH relative to the lowest isomer listed (kcal/mol) |
| --- | --- |
| C=C[C@H](NC(C)=O)OC(=O)Cc1ccco1 | 0.0 |
| C[C@H](O)CC(=O)Cc1ccc([N+](=O)[O-])cc1 | 45.9 |

C10H15N3O3S3 (±0.8 kcal/mol)

| isomer | ΔH relative to the lowest isomer listed (kcal/mol) |
| --- | --- |
| CC(=O)[C@H](c1nncs1)[C@H]1CC[C@@H](S(N)(=O)=O)SC1 | 0.0 |
| O=S(=O)(N[C@H]1CCCCO1)[C@@H]1Cc2nnsc2CS1 | 12.2 |

C10H13NO (±0.2 kcal/mol)

| isomer | ΔH relative to the lowest isomer listed (kcal/mol) |
| --- | --- |
| C/C(=C/CN)Oc1ccccc1 | 0.0 |
| C/C(=C\CN)Oc1ccccc1 | 1.4 |